Molecules in contact, calculated (gas phase, best geometry found, against the relaxed molecules far apart, machine-learned potential, ±0.4 kJ/mol):

pair	interaction energy (kJ/mol)	closest contact
hydrogen sulfide, S with ethylene oxide, C1CO1	-16	H···O 2.13 Å
CSCCN=O with ethylene oxide, C1CO1	-21	H···O 2.43 Å
N#CC1=CC1 with tetrahydrofuran, C1CCOC1	-23	H···O 2.63 Å